Calculated reaction enthalpies from bond strengths (isolated molecules, 298.15 K, bond dissociation enthalpies in kcal/mol, ±0.5 kcal/mol)

O=[N+]([O-])OCCCCO + Br (hydrogen bromide) → OCBr + CCCO[N+](=O)[O-]: ΔH 3.5 kcal/mol
  broken: C-C in O=[N+]([O-])OCCCCO 87.0, Br-H in Br (hydrogen bromide) 87.2
  formed: C-Br in OCBr 68.7, C-H in CCCO[N+](=O)[O-] 102.0

O=[N+]([O-])OCCCF + N (ammonia) → NCCF + CO[N+](=O)[O-] (methyl nitrate): ΔH 11.1 kcal/mol
  broken: C-C in O=[N+]([O-])OCCCF 91.1, N-H in N (ammonia) 107.2
  formed: C-N in NCCF 87.0, C-H in CO[N+](=O)[O-] (methyl nitrate) 100.2